**Enthalpies of homolysis (computed, isolated molecules, 298.15 K, from a machine-learned potential, ±2 kJ/mol)**

**NC(=O)c1cccc(O)c1**

{"bond": "O-H", "radicals_formed": "NC(=O)c1cccc([O])c1 + hydrogen atom ([H])", "enthalpy_of_homolysis_kj_per_mol": 370.9}
{"bond": "C-N", "radicals_formed": "amino radical ([NH2]) + O=[C]c1cccc(O)c1", "enthalpy_of_homolysis_kj_per_mol": 411.7}
{"bond": "C-C", "radicals_formed": "N[C]=O + Oc1c[c]ccc1", "enthalpy_of_homolysis_kj_per_mol": 422.5}
{"bond": "N-H", "radicals_formed": "[NH]C(=O)c1cccc(O)c1 + hydrogen atom ([H])", "enthalpy_of_homolysis_kj_per_mol": 463.3}
{"bond": "C-H", "radicals_formed": "NC(=O)c1[c]ccc(O)c1 + hydrogen atom ([H])", "enthalpy_of_homolysis_kj_per_mol": 468.3}
{"bond": "C-O", "radicals_formed": "NC(=O)c1c[c]ccc1 + hydroxyl radical ([OH])", "enthalpy_of_homolysis_kj_per_mol": 469.3}
{"bond": "C-H", "radicals_formed": "NC(=O)c1[c]c(O)ccc1 + hydrogen atom ([H])", "enthalpy_of_homolysis_kj_per_mol": 472.0}
{"bond": "C-H", "radicals_formed": "NC(=O)c1c[c]cc(O)c1 + hydrogen atom ([H])", "enthalpy_of_homolysis_kj_per_mol": 472.6}
{"bond": "C-H", "radicals_formed": "NC(=O)c1cc[c]c(O)c1 + hydrogen atom ([H])", "enthalpy_of_homolysis_kj_per_mol": 477.6}

**NC(=O)c1cccc([N+](=O)[O-])c1**

{"bond": "C-N", "radicals_formed": "NC(=O)c1c[c]ccc1 + O=[N+][O-]", "enthalpy_of_homolysis_kj_per_mol": 306.0}
{"bond": "C-N", "radicals_formed": "amino radical ([NH2]) + O=[C]c1cccc([N+](=O)[O-])c1", "enthalpy_of_homolysis_kj_per_mol": 416.0}
{"bond": "C-C", "radicals_formed": "N[C]=O + O=[N+]([O-])c1c[c]ccc1", "enthalpy_of_homolysis_kj_per_mol": 421.1}
{"bond": "N-H", "radicals_formed": "[NH]C(=O)c1cccc([N+](=O)[O-])c1 + hydrogen atom ([H])", "enthalpy_of_homolysis_kj_per_mol": 465.7}
{"bond": "C-H", "radicals_formed": "NC(=O)c1[c]ccc([N+](=O)[O-])c1 + hydrogen atom ([H])", "enthalpy_of_homolysis_kj_per_mol": 470.1}
{"bond": "C-H", "radicals_formed": "NC(=O)c1[c]c([N+](=O)[O-])ccc1 + hydrogen atom ([H])", "enthalpy_of_homolysis_kj_per_mol": 474.8}
{"bond": "C-H", "radicals_formed": "NC(=O)c1c[c]cc([N+](=O)[O-])c1 + hydrogen atom ([H])", "enthalpy_of_homolysis_kj_per_mol": 475.7}
{"bond": "C-H", "radicals_formed": "NC(=O)c1cc[c]c([N+](=O)[O-])c1 + hydrogen atom ([H])", "enthalpy_of_homolysis_kj_per_mol": 484.6}

**NCc1cccc(-c2ccccc2)c1**

{"bond": "C-N", "radicals_formed": "amino radical ([NH2]) + [CH2]c1cccc(-c2ccccc2)c1", "enthalpy_of_homolysis_kj_per_mol": 306.3}
{"bond": "C-H", "radicals_formed": "N[CH]c1cccc(-c2ccccc2)c1 + hydrogen atom ([H])", "enthalpy_of_homolysis_kj_per_mol": 335.6}
{"bond": "C-C", "radicals_formed": "[CH2]N + [c]1cccc(-c2ccccc2)c1", "enthalpy_of_homolysis_kj_per_mol": 398.1}
{"bond": "N-H", "radicals_formed": "[NH]Cc1cccc(-c2ccccc2)c1 + hydrogen atom ([H])", "enthalpy_of_homolysis_kj_per_mol": 420.3}
{"bond": "C-H", "radicals_formed": "NCc1[c]c(-c2ccccc2)ccc1 + hydrogen atom ([H])", "enthalpy_of_homolysis_kj_per_mol": 469.9}
{"bond": "C-H", "radicals_formed": "NCc1c[c]cc(-c2ccccc2)c1 + hydrogen atom ([H])", "enthalpy_of_homolysis_kj_per_mol": 470.1}
{"bond": "C-H", "radicals_formed": "NCc1cccc(-c2[c]cccc2)c1 + hydrogen atom ([H])", "enthalpy_of_homolysis_kj_per_mol": 470.6}
{"bond": "C-H", "radicals_formed": "NCc1cccc(-c2c[c]ccc2)c1 + hydrogen atom ([H])", "enthalpy_of_homolysis_kj_per_mol": 470.9}
{"bond": "C-H", "radicals_formed": "NCc1cc[c]c(-c2ccccc2)c1 + hydrogen atom ([H])", "enthalpy_of_homolysis_kj_per_mol": 471.6}
{"bond": "C-H", "radicals_formed": "NCc1[c]ccc(-c2ccccc2)c1 + hydrogen atom ([H])", "enthalpy_of_homolysis_kj_per_mol": 471.9}
{"bond": "C-H", "radicals_formed": "NCc1cccc(-c2cc[c]cc2)c1 + hydrogen atom ([H])", "enthalpy_of_homolysis_kj_per_mol": 472.6}
{"bond": "C-C", "radicals_formed": "NCc1c[c]ccc1 + phenyl radical ([c]1ccccc1)", "enthalpy_of_homolysis_kj_per_mol": 493.1}

**NCc1cccc(C=O)c1**

{"bond": "C-N", "radicals_formed": "amino radical ([NH2]) + [CH2]c1cccc(C=O)c1", "enthalpy_of_homolysis_kj_per_mol": 307.6}
{"bond": "C-H", "radicals_formed": "N[CH]c1cccc(C=O)c1 + hydrogen atom ([H])", "enthalpy_of_homolysis_kj_per_mol": 335.5}
{"bond": "C-H", "radicals_formed": "NCc1cccc([C]=O)c1 + hydrogen atom ([H])", "enthalpy_of_homolysis_kj_per_mol": 380.1}
{"bond": "C-C", "radicals_formed": "[CH2]N + O=Cc1c[c]ccc1", "enthalpy_of_homolysis_kj_per_mol": 400.4}
{"bond": "C-C", "radicals_formed": "NCc1c[c]ccc1 + formyl radical ([CH]=O)", "enthalpy_of_homolysis_kj_per_mol": 415.4}
{"bond": "N-H", "radicals_formed": "[NH]Cc1cccc(C=O)c1 + hydrogen atom ([H])", "enthalpy_of_homolysis_kj_per_mol": 418.7}
{"bond": "C-H", "radicals_formed": "NCc1[c]ccc(C=O)c1 + hydrogen atom ([H])", "enthalpy_of_homolysis_kj_per_mol": 471.3}
{"bond": "C-H", "radicals_formed": "NCc1c[c]cc(C=O)c1 + hydrogen atom ([H])", "enthalpy_of_homolysis_kj_per_mol": 471.6}
{"bond": "C-H", "radicals_formed": "NCc1[c]c(C=O)ccc1 + hydrogen atom ([H])", "enthalpy_of_homolysis_kj_per_mol": 474.3}
{"bond": "C-H", "radicals_formed": "NCc1cc[c]c(C=O)c1 + hydrogen atom ([H])", "enthalpy_of_homolysis_kj_per_mol": 474.6}

**NCc1cccc(Cc2ccccc2)c1**

{"bond": "C-N", "radicals_formed": "amino radical ([NH2]) + [CH2]c1cccc(Cc2ccccc2)c1", "enthalpy_of_homolysis_kj_per_mol": 305.7}
{"bond": "C-H", "radicals_formed": "N[CH]c1cccc(Cc2ccccc2)c1 + hydrogen atom ([H])", "enthalpy_of_homolysis_kj_per_mol": 335.8}
{"bond": "C-H", "radicals_formed": "NCc1cccc([CH]c2ccccc2)c1 + hydrogen atom ([H])", "enthalpy_of_homolysis_kj_per_mol": 347.5}
{"bond": "C-C", "radicals_formed": "[CH2]c1cccc(CN)c1 + phenyl radical ([c]1ccccc1)", "enthalpy_of_homolysis_kj_per_mol": 378.8}
{"bond": "C-C", "radicals_formed": "NCc1c[c]ccc1 + benzyl radical ([CH2]c1ccccc1)", "enthalpy_of_homolysis_kj_per_mol": 379.0}
{"bond": "C-C", "radicals_formed": "[CH2]N + [c]1cccc(Cc2ccccc2)c1", "enthalpy_of_homolysis_kj_per_mol": 397.9}
{"bond": "N-H", "radicals_formed": "[NH]Cc1cccc(Cc2ccccc2)c1 + hydrogen atom ([H])", "enthalpy_of_homolysis_kj_per_mol": 418.8}
{"bond": "C-H", "radicals_formed": "NCc1c[c]cc(Cc2ccccc2)c1 + hydrogen atom ([H])", "enthalpy_of_homolysis_kj_per_mol": 469.8}
{"bond": "C-H", "radicals_formed": "NCc1cccc(Cc2c[c]ccc2)c1 + hydrogen atom ([H])", "enthalpy_of_homolysis_kj_per_mol": 470.5}
{"bond": "C-H", "radicals_formed": "NCc1[c]c(Cc2ccccc2)ccc1 + hydrogen atom ([H])", "enthalpy_of_homolysis_kj_per_mol": 470.7}
{"bond": "C-H", "radicals_formed": "NCc1cccc(Cc2[c]cccc2)c1 + hydrogen atom ([H])", "enthalpy_of_homolysis_kj_per_mol": 471.0}
{"bond": "C-H", "radicals_formed": "NCc1[c]ccc(Cc2ccccc2)c1 + hydrogen atom ([H])", "enthalpy_of_homolysis_kj_per_mol": 471.6}
{"bond": "C-H", "radicals_formed": "NCc1cc[c]c(Cc2ccccc2)c1 + hydrogen atom ([H])", "enthalpy_of_homolysis_kj_per_mol": 472.2}
{"bond": "C-H", "radicals_formed": "NCc1cccc(Cc2cc[c]cc2)c1 + hydrogen atom ([H])", "enthalpy_of_homolysis_kj_per_mol": 472.4}

**NCc1cccc(Cl)c1**

{"bond": "C-N", "radicals_formed": "amino radical ([NH2]) + [CH2]c1cccc(Cl)c1", "enthalpy_of_homolysis_kj_per_mol": 306.8}
{"bond": "C-H", "radicals_formed": "N[CH]c1cccc(Cl)c1 + hydrogen atom ([H])", "enthalpy_of_homolysis_kj_per_mol": 334.1}
{"bond": "C-C", "radicals_formed": "[CH2]N + Clc1c[c]ccc1", "enthalpy_of_homolysis_kj_per_mol": 399.6}
{"bond": "C-Cl", "radicals_formed": "NCc1c[c]ccc1 + chlorine atom ([Cl])", "enthalpy_of_homolysis_kj_per_mol": 406.0}
{"bond": "N-H", "radicals_formed": "[NH]Cc1cccc(Cl)c1 + hydrogen atom ([H])", "enthalpy_of_homolysis_kj_per_mol": 418.9}
{"bond": "C-H", "radicals_formed": "NCc1c[c]cc(Cl)c1 + hydrogen atom ([H])", "enthalpy_of_homolysis_kj_per_mol": 471.1}
{"bond": "C-H", "radicals_formed": "NCc1[c]ccc(Cl)c1 + hydrogen atom ([H])", "enthalpy_of_homolysis_kj_per_mol": 473.7}
{"bond": "C-H", "radicals_formed": "NCc1[c]c(Cl)ccc1 + hydrogen atom ([H])", "enthalpy_of_homolysis_kj_per_mol": 478.4}
{"bond": "C-H", "radicals_formed": "NCc1cc[c]c(Cl)c1 + hydrogen atom ([H])", "enthalpy_of_homolysis_kj_per_mol": 479.6}